Electron affinities of radicals (computed, isolated molecules, 298.15 K, ±1.8 kJ/mol)

{"radical": "[CH2]C#N", "anion": "[CH2-]C#N", "electron_affinity_kj_per_mol": 148.3}
{"radical": "CC(C)[CH]C#N", "anion": "CC(C)[CH-]C#N", "electron_affinity_kj_per_mol": 139.2}
{"radical": "[CH2]S(=O)CC#N", "anion": "[CH2-]S(=O)CC#N", "electron_affinity_kj_per_mol": 222.9}
{"radical": "CS(=O)[CH]C#N", "anion": "CS(=O)[CH-]C#N", "electron_affinity_kj_per_mol": 263.5}